Computed electron affinities of radicals (isolated molecules, 298.15 K, machine-learned potential, ±0.4 kcal/mol)

radical	anion	electron affinity (kcal/mol)
CC([CH]C#N)CF	CC([CH-]C#N)CF	40.0
COC[CH]C(=O)O	COC[CH-]C(=O)O	47.6
[O]c1nc(C2CC2)co1	[O-]c1nc(C2CC2)co1	53.4
[O]CC1CSC(F)C1	[O-]CC1CSC(F)C1	54.2
CC([O])(O)C1CC1	CC([O-])(O)C1CC1	59.0
CC(=O)C=C[S]	CC(=O)C=C[S-]	63.8
[C]#CCSSCCOC	[C-]#CCSSCCOC	79.6
COCCC([O])=O	COCCC(=O)[O-]	79.9